Computed conformers (gas phase, atoms numbered as in the SMILES, hydrogens last, from a machine-learned potential, ±0.1 kcal/mol)

CC(=O)NCOC[SiH3]:

conformer: shape | ΔE (kcal/mol)
1: C1-C2-N4-C5 -176°; C2-N4-C5-O6 101°; N4-C5-O6-C7 -70°; C5-O6-C7-Si8 -177° | 0.00
2: C1-C2-N4-C5 179°; C2-N4-C5-O6 -101°; N4-C5-O6-C7 70°; C5-O6-C7-Si8 176° | 0.06
3: C1-C2-N4-C5 12°; C2-N4-C5-O6 70°; N4-C5-O6-C7 65°; C5-O6-C7-Si8 179° | 1.70
4: C1-C2-N4-C5 -16°; C2-N4-C5-O6 -73°; N4-C5-O6-C7 -180°; C5-O6-C7-Si8 179° | 2.51
5: C1-C2-N4-C5 -180°; C2-N4-C5-O6 -180°; N4-C5-O6-C7 180°; C5-O6-C7-Si8 179° | 3.60

CC(=O)NCOCc1ccccc1:

1: C1-C2-N4-C5 -167°; C2-N4-C5-O6 94°; N4-C5-O6-C7 -69°; C5-O6-C7-C8 88°; O6-C7-C8-C9 -144° | 0.00
2: C1-C2-N4-C5 -176°; C2-N4-C5-O6 101°; N4-C5-O6-C7 -80°; C5-O6-C7-C8 -73°; O6-C7-C8-C9 113° | 0.86
3: C1-C2-N4-C5 -173°; C2-N4-C5-O6 86°; N4-C5-O6-C7 81°; C5-O6-C7-C8 -70°; O6-C7-C8-C9 115° | 2.60
4: C1-C2-N4-C5 12°; C2-N4-C5-O6 69°; N4-C5-O6-C7 58°; C5-O6-C7-C8 58°; O6-C7-C8-C9 -124° | 2.77
5: C1-C2-N4-C5 17°; C2-N4-C5-O6 78°; N4-C5-O6-C7 -179°; C5-O6-C7-C8 71°; O6-C7-C8-C9 -122° | 3.63

CC(=O)OCOCBr:

1: C1-C2-O4-C5 -178°; C2-O4-C5-O6 78°; O4-C5-O6-C7 -118°; C5-O6-C7-Br8 -75° | 0.00
2: C1-C2-O4-C5 -175°; C2-O4-C5-O6 98°; O4-C5-O6-C7 -76°; C5-O6-C7-Br8 93° | 0.29
3: C1-C2-O4-C5 176°; C2-O4-C5-O6 96°; O4-C5-O6-C7 -89°; C5-O6-C7-Br8 -73° | 0.31
4: C1-C2-O4-C5 179°; C2-O4-C5-O6 178°; O4-C5-O6-C7 64°; C5-O6-C7-Br8 70° | 0.60
5: C1-C2-O4-C5 178°; C2-O4-C5-O6 -177°; O4-C5-O6-C7 90°; C5-O6-C7-Br8 -79° | 2.74

CC(=O)OCOCC#N:

1: C1-C2-O4-C5 -176°; C2-O4-C5-O6 98°; O4-C5-O6-C7 -72°; C5-O6-C7-C8 85° | 0.00
2: C1-C2-O4-C5 171°; C2-O4-C5-O6 -81°; O4-C5-O6-C7 -60°; C5-O6-C7-C8 83° | 0.81
3: C1-C2-O4-C5 180°; C2-O4-C5-O6 81°; O4-C5-O6-C7 -110°; C5-O6-C7-C8 -70° | 1.12
4: C1-C2-O4-C5 175°; C2-O4-C5-O6 91°; O4-C5-O6-C7 -92°; C5-O6-C7-C8 -63° | 1.14
5: C1-C2-O4-C5 178°; C2-O4-C5-O6 95°; O4-C5-O6-C7 -80°; C5-O6-C7-C8 -167° | 1.85

CC(=O)OCOCC1CC1:

1: C1-C2-O4-C5 180°; C2-O4-C5-O6 -101°; O4-C5-O6-C7 75°; C5-O6-C7-C8 174°; O6-C7-C8-C9 -83° | 0.00
2: C1-C2-O4-C5 180°; C2-O4-C5-O6 178°; O4-C5-O6-C7 71°; C5-O6-C7-C8 171°; O6-C7-C8-C9 152° | 0.42
3: C1-C2-O4-C5 -178°; C2-O4-C5-O6 101°; O4-C5-O6-C7 -76°; C5-O6-C7-C8 -174°; O6-C7-C8-C9 36° | 0.53
4: C1-C2-O4-C5 -180°; C2-O4-C5-O6 178°; O4-C5-O6-C7 71°; C5-O6-C7-C8 176°; O6-C7-C8-C9 -83° | 0.60
5: C1-C2-O4-C5 179°; C2-O4-C5-O6 173°; O4-C5-O6-C7 -71°; C5-O6-C7-C8 -174°; O6-C7-C8-C9 -82° | 0.63

CC(=O)OCOCCN:

1: C1-C2-O4-C5 171°; C2-O4-C5-O6 -71°; O4-C5-O6-C7 -63°; C5-O6-C7-C8 143°; O6-C7-C8-N9 -62° | 0.00
2: C1-C2-O4-C5 -180°; C2-O4-C5-O6 -178°; O4-C5-O6-C7 -71°; C5-O6-C7-C8 -173°; O6-C7-C8-N9 64° | 1.23
3: C1-C2-O4-C5 179°; C2-O4-C5-O6 -177°; O4-C5-O6-C7 -72°; C5-O6-C7-C8 180°; O6-C7-C8-N9 -67° | 1.51
4: C1-C2-O4-C5 179°; C2-O4-C5-O6 -179°; O4-C5-O6-C7 -71°; C5-O6-C7-C8 -174°; O6-C7-C8-N9 61° | 1.54
5: C1-C2-O4-C5 179°; C2-O4-C5-O6 180°; O4-C5-O6-C7 71°; C5-O6-C7-C8 178°; O6-C7-C8-N9 62° | 1.61